Calculated positions (Å) and forces (eV/Å, ±0.009), distorted molecules. Atoms in the order of the SMILES, hydrogens last

Clc1ccc([C@H]2C[C@@H]2c2ccco2)cc1:

Energy above the relaxed shape: 0.270 eV

Positions:
Cl1 0.766 -5.713 1.002
C2 0.591 -4.065 0.497
C3 0.805 -3.044 1.413
C4 0.664 -1.725 0.999
C5 0.306 -1.417 -0.314
C6 0.182 0.001 -0.752
C7 -1.049 0.469 -1.469
C8 -0.843 0.878 0.014
C9 -0.432 2.302 0.240
C10 -0.703 3.131 1.281
C11 -0.059 4.377 0.983
C12 0.551 4.209 -0.212
O13 0.335 2.947 -0.684
C14 0.092 -2.462 -1.210
C15 0.233 -3.788 -0.814
H16 1.079 -3.282 2.429
H17 0.827 -0.923 1.706
H18 1.104 0.482 -1.054
H19 -1.842 -0.248 -1.619
H20 -0.931 1.212 -2.242
H21 -1.405 0.457 0.717
H22 -1.289 2.885 2.147
H23 -0.054 5.273 1.579
H24 1.148 4.846 -0.836
H25 -0.189 -2.238 -2.231
H26 0.067 -4.598 -1.510

Forces:
Cl1 -0.003 0.012 0.000
C2 -0.004 -0.017 0.015
C3 0.013 0.011 -0.037
C4 0.003 -0.020 0.009
C5 0.044 -0.052 -0.117
C6 -0.810 0.064 0.512
C7 -0.068 -0.242 0.927
C8 3.694 2.778 -4.659
C9 -0.578 -0.789 0.469
C10 0.074 0.109 -0.050
C11 -0.010 0.054 0.059
C12 -0.023 0.017 0.045
O13 -0.115 -0.380 -0.041
C14 0.005 -0.054 -0.009
C15 -0.013 -0.016 -0.037
H16 0.003 -0.003 0.026
H17 0.004 0.008 -0.001
H18 -0.056 0.120 0.185
H19 0.037 -0.087 -0.130
H20 -0.053 0.136 0.166
H21 -2.147 -1.643 2.657
H22 -0.007 0.000 0.015
H23 0.007 -0.008 -0.019
H24 0.002 -0.010 -0.011
H25 0.000 -0.003 0.011
H26 0.003 0.016 0.017

Bond to hydrogen, length, relaxed length, force on H away from its neighbour:
C3–H16 1.079 1.079 0.026
C4–H17 1.081 1.081 0.006
C6–H18 1.083 1.083 -0.046
C7–H19 1.080 1.080 0.049
C7–H20 1.079 1.079 -0.031
C8–H21 0.994 1.080 3.790
C10–H22 1.074 1.074 0.016
C11–H23 1.076 1.076 -0.017
C12–H24 1.073 1.073 0.002
C14–H25 1.082 1.082 -0.011
C15–H26 1.081 1.081 -0.023

CC(=O)CC(=O)OC(=O)CBr:

Energy above the relaxed shape: 0.283 eV

Positions:
C1 -1.470 -1.975 0.767
C2 -0.650 -0.709 0.879
O3 -1.113 0.402 1.015
C4 0.854 -0.952 0.914
C5 1.672 0.277 0.832
O6 2.606 0.524 1.586
O7 1.369 1.272 -0.075
C8 0.585 1.005 -1.152
O9 0.413 -0.067 -1.692
C10 -0.116 2.309 -1.543
Br11 -1.019 2.152 -3.172
H12 -2.514 -1.705 0.978
H13 -1.107 -2.771 1.471
H14 -1.387 -2.310 -0.230
H15 1.113 -1.428 1.829
H16 1.105 -1.621 0.068
H17 0.599 3.048 -1.619
H18 -0.830 2.534 -0.758

Forces:
C1 -0.396 0.585 1.665
C2 0.253 -0.318 0.714
O3 -0.147 -0.282 -0.209
C4 -0.511 -0.168 -1.557
C5 2.594 1.264 1.760
O6 -1.805 -0.669 -1.357
O7 -0.131 -0.579 -0.303
C8 -1.262 -0.340 -1.017
O9 0.652 1.164 0.967
C10 -0.458 -2.091 0.834
Br11 -0.515 -0.012 -0.862
H12 0.359 -0.306 -0.044
H13 -0.287 0.782 -0.696
H14 0.102 -0.604 -1.164
H15 0.201 -0.468 0.746
H16 -0.049 0.292 0.500
H17 1.377 1.696 -0.076
H18 0.018 0.056 0.099

Bond to hydrogen, length, relaxed length, force on H away from its neighbour:
C1–H12 1.099 1.086 -0.425
C1–H13 1.123 1.090 -1.083
C1–H14 1.055 1.091 1.300
C4–H15 1.063 1.090 0.900
C4–H16 1.107 1.089 -0.569
C10–H17 1.031 1.084 2.176
C10–H18 1.085 1.087 0.071

N#CCOCOCS:

Energy above the relaxed shape: 1.246 eV

Positions:
N1 0.961 2.451 -1.235
C2 0.864 2.081 -0.238
C3 0.747 1.452 1.151
O4 0.891 0.097 1.251
C5 -0.392 -0.627 1.068
O6 -0.949 -0.212 -0.179
C7 -0.258 -0.803 -1.295
S8 -0.421 -2.665 -1.418
H9 -0.194 1.794 1.602
H10 1.563 1.835 1.814
H11 -1.129 -0.266 1.728
H12 -0.118 -1.565 1.154
H13 0.813 -0.617 -1.144
H14 -0.694 -0.265 -2.177
H15 -1.710 -2.551 -1.799

Forces:
N1 1.219 4.826 -12.535
C2 -1.246 -5.818 13.736
C3 0.694 2.119 0.648
O4 -1.477 -2.055 -0.395
C5 0.501 6.347 -2.237
O6 0.555 -1.718 0.205
C7 -0.318 0.354 0.077
S8 -0.526 1.421 -0.163
H9 0.062 0.017 -0.277
H10 -0.579 0.219 -0.895
H11 -0.513 0.178 1.350
H12 0.880 -4.718 0.169
H13 -0.237 -0.028 -0.497
H14 0.732 -0.830 0.722
H15 0.253 -0.312 0.094

Bond to hydrogen, length, relaxed length, force on H away from its neighbour:
C3–H9 1.098 1.093 -0.162
C3–H10 1.119 1.087 -0.878
C5–H11 1.053 1.090 1.266
C5–H12 0.981 1.089 4.772
C7–H13 1.097 1.089 -0.304
C7–H14 1.121 1.084 -1.251
S8–H15 1.349 1.338 -0.295

COC(=O)C/C=C/COS(C)(=O)=O:

Energy above the relaxed shape: 7.349 eV

Positions:
C1 -2.205 3.717 -0.252
O2 -0.967 3.415 -0.205
C3 -0.443 1.963 0.073
O4 -1.442 1.188 0.184
C5 0.867 1.743 0.139
C6 1.268 0.505 0.485
C7 1.704 -0.592 -0.146
C8 2.317 -1.952 0.230
O9 1.334 -2.962 -0.395
S10 0.029 -3.243 0.335
C11 -1.216 -2.309 -0.493
O12 0.140 -2.955 1.644
O13 -0.179 -4.435 -0.148
H14 -2.464 4.714 -0.376
H15 -2.744 3.069 -1.205
H16 -2.749 3.358 0.621
H17 1.341 2.566 0.676
H18 1.381 1.976 -0.932
H19 1.167 0.315 1.527
H20 2.097 -0.331 -1.287
H21 3.195 -2.023 0.147
H22 2.095 -1.951 1.334
H23 -1.216 -2.409 -1.556
H24 -2.145 -2.417 -0.117
H25 -0.880 -1.204 -0.290

Forces:
C1 -6.828 -4.393 -2.097
O2 9.491 -2.349 0.732
C3 -14.552 1.544 -0.833
O4 4.591 1.930 -0.165
C5 6.400 5.433 -5.072
C6 1.642 -7.163 3.724
C7 3.606 1.684 -5.346
C8 -16.744 2.967 4.248
O9 5.185 2.914 -0.325
S10 -1.000 6.759 -3.128
C11 4.191 4.550 0.168
O12 0.256 1.812 6.589
O13 -2.761 -12.415 -3.264
H14 0.390 2.002 -0.430
H15 0.916 1.794 2.256
H16 -0.328 -0.087 0.200
H17 0.044 -0.119 0.503
H18 -1.524 -0.240 1.695
H19 -0.358 -0.207 1.171
H20 -1.600 -0.708 2.299
H21 12.133 -1.872 -2.698
H22 0.403 -0.800 -0.837
H23 0.325 -0.619 -0.516
H24 -2.824 -0.728 1.545
H25 -1.052 -1.691 -0.420

Bond to hydrogen, length, relaxed length, force on H away from its neighbour:
C1–H14 1.038 1.084 1.878
C1–H15 1.272 1.087 -2.992
C1–H16 1.089 1.086 0.353
C5–H17 1.091 1.090 0.177
C5–H18 1.211 1.091 -2.193
C6–H19 1.064 1.085 1.218
C7–H20 1.235 1.085 -2.783
C8–H21 0.885 1.087 12.444
C8–H22 1.126 1.086 -0.901
C11–H23 1.068 1.085 0.572
C11–H24 1.008 1.087 3.257
C11–H25 1.173 1.086 -1.968